# Vibrations of CS[C@@](O)(CBr)c1occ(F)c1F, C7H7BrF2O2S, calculated (isolated molecules, harmonic)

Harmonic vibrations (cm^-1): 25, 44, 61, 104, 118, 157, 162, 173, 234, 251, 266, 311, 338, 354, 374, 388, 459, 556, 590, 621, 655, 678, 708, 740, 750, 754, 832, 899, 954, 984, 991, 1058, 1132, 1170, 1222, 1227, 1259, 1298, 1335, 1336, 1355, 1463, 1470, 1493, 1498, 1648, 1708, 3053, 3114, 3146, 3163, 3192, 3307, 3745
Zero-point energy: 352 kJ/mol
Entropy at 298.15 K (vibrations below 60 cm^-1 counted as 60): 496.8 J/(mol K)
Rotational constants (GHz): 0.605, 0.427, 0.313